## Reaction thermochemistry, calculated (isolated molecules, 298.15 K, from a machine-learned potential, ±0.03 eV)

reaction: heat of reaction (eV), Gibbs energy of reaction (eV), log10 K
- CCC(Cl)C(=O)NCF + Cl (hydrogen chloride) = CCCC(=O)NCF + ClCl (chlorine): 1.274, 1.240, -21.0